# Calculated effects of one substituent (isolated molecules, 298.15 K, ±0.7 kcal/mol)

## Bond dissociation enthalpy

substituent: molecule; product; bond dissociation enthalpy (kcal/mol)
carboxy: CC(=O)NCNS(=O)(=O)c1cccc(C(=O)O)c1; CC(=O)N[CH]NS(=O)(=O)c1cccc(C(=O)O)c1 + [H]; 94.6
carbamoyl: CC(=O)NCNS(=O)(=O)c1cccc(C(N)=O)c1; CC(=O)N[CH]NS(=O)(=O)c1cccc(C(N)=O)c1 + [H]; 96.0
formyl: CC(=O)NCNS(=O)(=O)c1cccc(C=O)c1; CC(=O)N[CH]NS(=O)(=O)c1cccc(C=O)c1 + [H]; 94.5
nitro: CC(=O)NCNS(=O)(=O)c1cccc([N+](=O)[O-])c1; CC(=O)N[CH]NS(=O)(=O)c1cccc([N+](=O)[O-])c1 + [H]; 94.3
bromo: CC(=O)NCNS(=O)(=O)c1cccc(Br)c1; CC(=O)N[CH]NS(=O)(=O)c1cccc(Br)c1 + [H]; 98.6

## Exchange of chlorine for hydroxyl with O

substituent: molecule; product; reaction enthalpy (kcal/mol)
4-chlorophenyl: CC(=O)CCCC(Cl)c1ccc(Cl)cc1; CC(=O)CCCC(O)c1ccc(Cl)cc1 + Cl; 2.8
hydroxy: CC(=O)CCCC(O)Cl; CC(=O)CCCC(O)O + Cl; -2.2
methyl: CC(=O)CCCC(C)Cl; CC(=O)CCCC(C)O + Cl; 3.8
H: CC(=O)CCCCCl; CC(=O)CCCCO + Cl; 4.3
carboxymethyl: CC(=O)CCCC(Cl)CC(=O)O; CC(=O)CCCC(O)CC(=O)O + Cl; 2.8